Calculated proton affinities (gas phase, 298.15 K, machine-learned potential, ±0.02 eV)

**COB(O)C1CCC1**

ion formed,atom,proton affinity (eV)
COB([OH2+])C1CCC1,O,7.893

**c1cc2c(cn1)OCC2**

ion formed,atom,proton affinity (eV)
c1cc2c(c[nH+]1)OCC2,N,9.890
c1cc2c(cn1)[OH+]CC2,O,7.921

**COc1ccc(S)cn1**

ion formed,atom,proton affinity (eV)
COc1ccc(S)c[nH+]1,N,9.576
COc1ccc([SH2+])cn1,S,8.153
C[OH+]c1ccc(S)cn1,O,8.039